# Calculated reaction enthalpies from bond strengths (isolated molecules, 298.15 K, bond dissociation enthalpies in kcal/mol, from a machine-learned potential, ±0.5 kcal/mol)

CSC1CCCC1N[N+](=O)[O-] + N -> CSN + O=[N+]([O-])NC1CCCC1
Broken: S-C in CSC1CCCC1N[N+](=O)[O-] 72.3, N-H in N 107.2
Formed: S-N in CSN 67.1, C-H in O=[N+]([O-])NC1CCCC1 97.0
ΔH = 179.5 - 164.1 = 15.4 kcal/mol